Computed positions (Å) and forces (eV/Å, ±0.009), distorted molecules. Atoms in the order of the SMILES, hydrogens last

## C#CCC1=CCC[C@H]1C(C)C

Energy above the relaxed shape: 4.776 eV

atom x y z Fx Fy Fz
C1 0.667 -0.974 4.169 11.833 2.095 24.240
C2 0.133 -1.103 3.259 -10.979 -1.781 -21.551
C3 -0.484 -1.102 1.848 -0.805 -0.073 4.621
C4 -0.182 0.051 1.012 0.131 1.625 3.950
C5 0.383 1.222 1.407 0.130 -2.505 0.166
C6 0.376 2.111 0.264 2.663 4.926 -1.576
C7 -0.666 1.646 -0.761 -0.628 -1.184 5.568
C8 -0.738 0.126 -0.251 -4.814 0.425 -7.414
C9 -0.246 -0.925 -1.311 3.626 2.991 -1.215
C10 1.314 -0.633 -1.488 -0.539 -2.565 -1.738
C11 -0.832 -0.924 -2.731 -4.021 5.112 6.217
H12 1.029 -0.983 5.375 -1.021 0.194 -4.517
H13 -1.561 -1.322 2.102 0.639 0.768 -0.945
H14 -0.160 -1.958 1.400 0.925 -2.529 -1.353
H15 0.962 1.259 2.330 -0.326 0.541 -0.255
H16 1.449 2.199 -0.218 -1.684 -0.565 0.699
H17 0.260 3.233 0.514 -0.185 -1.580 -0.013
H18 -1.640 2.185 -0.557 1.093 -0.767 -0.566
H19 -0.326 1.702 -1.698 0.933 0.510 -3.618
H20 -1.855 -0.016 -0.445 0.756 -0.444 1.589
H21 -0.439 -1.852 -0.922 -0.008 -2.454 1.176
H22 1.877 -1.447 -2.103 -1.102 1.158 1.064
H23 1.783 -0.565 -0.552 0.785 0.104 1.310
H24 1.491 0.278 -2.036 -0.229 0.457 -0.128
H25 -0.379 -1.529 -3.305 2.983 -4.447 -4.190
H26 -0.833 0.087 -3.064 0.431 0.750 -0.808
H27 -1.881 -1.086 -2.542 -0.587 -0.764 -0.713

## C=CO[C@H](/C=C/C(F)F)C(C)=O

Energy above the relaxed shape: 0.279 eV

atom x y z Fx Fy Fz
C1 -0.764 1.329 2.316 0.537 -0.295 0.914
C2 -1.474 1.343 1.200 1.781 -1.622 0.161
O3 -1.320 0.440 0.190 -0.890 0.482 -1.163
C4 -0.543 -0.722 0.346 -1.555 0.243 1.455
C5 0.877 -0.493 0.150 2.565 0.680 -0.399
C6 1.457 0.648 -0.301 -2.395 -1.008 0.633
C7 2.884 0.775 -0.511 1.109 0.299 -0.911
F8 3.387 1.812 0.211 0.032 -0.218 0.183
F9 3.148 1.104 -1.827 -0.199 -0.141 0.304
C10 -0.996 -1.800 -0.651 -0.308 0.396 0.853
C11 -1.801 -1.380 -1.810 -0.282 0.960 -1.083
O12 -0.704 -2.934 -0.385 0.264 -0.683 -0.172
H13 0.007 0.582 2.558 -0.516 0.452 -0.276
H14 -0.955 2.083 3.058 -0.023 0.109 0.075
H15 -2.152 2.100 0.969 -1.096 0.877 -0.478
H16 -0.781 -1.116 1.370 0.507 -0.023 -0.765
H17 1.505 -1.365 0.354 -0.118 0.213 -0.069
H18 0.809 1.501 -0.502 0.378 -0.025 -0.014
H19 3.442 -0.139 -0.315 0.062 0.109 0.261
H20 -1.297 -0.552 -2.350 -0.120 -0.419 0.315
H21 -1.947 -2.207 -2.503 -0.110 0.022 0.207
H22 -2.757 -0.931 -1.488 0.378 -0.410 -0.033

## C/C(Br)=C/C(F)(F)F

Energy above the relaxed shape: 0.437 eV

atom x y z Fx Fy Fz
C1 0.639 -1.339 -1.329 1.014 1.289 -1.447
C2 0.374 -0.136 -0.547 1.663 2.131 -0.145
Br3 1.536 1.385 -1.047 -0.670 -0.866 0.128
C4 -0.458 0.037 0.449 -1.736 -3.188 0.152
C5 -0.794 1.181 1.266 2.762 0.326 1.745
F6 -1.720 0.875 2.148 -0.605 -0.097 0.466
F7 -1.139 2.227 0.617 -1.153 1.858 -1.312
F8 0.335 1.571 1.977 -0.783 -0.369 -0.029
H9 0.488 -1.051 -2.393 -0.015 -0.674 0.605
H10 1.663 -1.670 -1.216 0.323 0.152 -0.024
H11 0.036 -2.111 -0.993 -1.432 -1.498 0.268
H12 -1.052 -0.872 0.745 0.634 0.938 -0.405

## CC(=O)C/C=C(/C)CF

Energy above the relaxed shape: 0.371 eV

atom x y z Fx Fy Fz
C1 -0.840 -2.504 -1.839 -1.940 -1.539 -0.509
C2 -0.418 -1.556 -0.815 -0.273 0.663 1.921
O3 -0.359 -1.883 0.363 0.182 0.379 -0.835
C4 -0.196 -0.111 -1.273 1.667 -0.540 1.679
C5 0.804 0.658 -0.392 -2.016 -0.856 -0.523
C6 0.533 1.110 0.820 -0.339 0.863 1.562
C7 1.560 1.902 1.629 -0.373 -1.998 0.599
C8 -0.809 0.888 1.542 0.777 0.312 -2.929
F9 -1.270 2.065 2.055 -0.301 0.775 0.320
H10 -0.043 -2.690 -2.514 0.855 -0.236 -0.712
H11 -1.681 -2.126 -2.463 0.548 0.013 0.468
H12 -1.175 -3.471 -1.387 0.422 0.872 -0.301
H13 -1.165 0.331 -1.281 -0.778 0.518 -0.104
H14 0.183 -0.161 -2.259 0.199 0.167 -1.189
H15 1.773 0.788 -0.774 1.101 0.194 -0.569
H16 2.499 1.953 1.072 -0.175 0.282 0.293
H17 1.714 1.337 2.599 0.114 0.612 -0.980
H18 1.150 2.851 1.919 0.061 0.577 -0.120
H19 -1.537 0.509 0.797 0.197 0.123 0.734
H20 -0.671 0.215 2.328 0.071 -1.181 1.198

## C/C(Cl)=C\C#N

Energy above the relaxed shape: 2.931 eV

atom x y z Fx Fy Fz
C1 -0.666 0.967 0.693 -2.307 -10.785 1.119
C2 0.478 -0.145 0.442 -1.104 6.002 3.914
Cl3 1.545 -0.018 1.891 -0.298 -0.919 -1.275
C4 0.816 -0.681 -0.684 1.774 -0.687 1.021
C5 0.102 -0.717 -1.847 4.417 2.822 7.660
N6 -0.438 -1.072 -2.709 -6.090 -3.276 -9.924
H7 -1.315 0.217 1.710 1.832 2.922 -2.488
H8 -0.533 1.930 0.885 1.130 3.745 0.914
H9 -1.368 0.655 -0.065 -0.451 1.053 -0.538
H10 1.704 -1.237 -0.627 1.096 -0.878 -0.402

## COc1ccc(/C=C\P)cc1

Energy above the relaxed shape: 10.039 eV

atom x y z Fx Fy Fz
C1 -2.756 -1.684 -1.871 6.981 -3.931 -9.105
O2 -1.444 -2.070 -1.422 -26.923 -21.905 -17.279
C3 -0.768 -1.461 -0.942 21.999 25.378 16.179
C4 0.421 -1.905 -0.527 4.284 -3.599 1.503
C5 1.402 -1.195 0.145 3.735 -0.280 -0.610
C6 1.272 0.195 0.261 -3.089 -0.995 -2.319
C7 2.216 1.077 0.684 0.698 1.253 2.868
C8 1.922 2.060 1.529 3.985 3.701 3.233
P9 0.561 2.989 2.144 -1.765 -1.008 1.340
C10 0.057 0.799 -0.206 -0.875 0.536 -0.484
C11 -0.922 -0.002 -0.784 3.270 -2.163 1.551
H12 -3.485 -1.376 -1.459 -8.066 4.701 8.605
H13 -2.839 -0.988 -2.749 1.627 -0.350 0.460
H14 -3.292 -2.520 -2.298 1.052 -1.227 -0.264
H15 0.661 -2.971 -0.745 -0.377 0.733 0.260
H16 2.682 -1.765 0.339 -4.376 1.838 -0.446
H17 3.114 0.766 1.057 2.896 -1.426 -0.579
H18 2.927 2.521 2.189 -2.536 -1.263 -2.180
H19 0.895 3.124 3.644 -0.142 -0.505 -1.971
H20 -0.247 1.728 2.216 0.225 1.415 0.263
H21 -0.155 1.970 -0.213 0.822 -2.707 0.153
H22 -1.810 0.360 -1.045 -3.427 1.804 -1.180

## CP(C)[C@H](O)[C@H](O)CO

Energy above the relaxed shape: 0.255 eV

atom x y z Fx Fy Fz
C1 2.497 0.722 -0.975 0.009 -0.022 0.006
P2 0.669 0.662 -1.098 -0.026 0.018 0.003
C3 0.265 2.299 -0.364 0.017 -0.005 -0.024
C4 0.357 -0.386 0.403 -0.215 -0.125 -0.251
O5 0.784 -1.705 0.053 0.049 0.012 0.012
C6 -1.094 -0.402 0.884 -0.935 0.051 0.045
O7 -1.183 -1.287 1.994 0.066 0.025 0.088
C8 -2.176 -0.812 -0.153 5.740 -0.642 -2.338
O9 -1.989 -2.212 -0.457 -0.839 0.182 0.308
H10 2.896 -0.272 -1.172 0.000 0.002 -0.002
H11 2.888 1.404 -1.728 -0.002 0.004 -0.005
H12 2.828 1.050 0.011 -0.002 0.007 0.000
H13 0.668 3.075 -1.015 -0.004 -0.005 0.007
H14 0.692 2.423 0.633 0.005 0.001 0.004
H15 -0.813 2.440 -0.312 -0.015 0.002 0.005
H16 0.976 -0.010 1.227 -0.053 0.001 0.032
H17 0.736 -2.222 0.864 -0.008 -0.004 0.001
H18 -1.351 0.600 1.236 0.085 0.038 0.099
H19 -1.585 -2.093 1.651 0.017 -0.033 -0.032
H20 -1.960 -0.227 -1.087 -0.586 -0.261 0.737
H21 -3.106 -0.667 0.192 -3.282 0.355 1.226
H22 -1.085 -2.365 -0.755 -0.023 0.403 0.080

## COC(=O)/C=C/C(=O)CBr

Energy above the relaxed shape: 0.424 eV

atom x y z Fx Fy Fz
C1 -3.479 -0.913 -1.082 -1.769 1.431 1.296
O2 -2.453 0.024 -0.864 2.638 -0.637 0.329
C3 -1.256 -0.575 -0.414 -1.877 1.839 -0.310
O4 -1.198 -1.746 -0.184 0.534 -0.102 -0.001
C5 -0.196 0.498 -0.228 -2.878 -1.274 -1.183
C6 0.944 0.082 0.228 2.654 1.404 0.536
C7 2.048 1.132 0.371 0.227 -2.267 1.539
O8 1.903 2.278 0.094 -0.179 1.297 -0.630
C9 3.345 0.629 1.041 0.515 1.449 -0.697
Br10 3.011 0.101 2.864 -0.137 -0.065 0.023
H11 -3.288 -1.660 -1.785 0.738 -0.955 -1.230
H12 -4.304 -0.268 -1.413 0.044 -0.525 0.037
H13 -3.750 -1.397 -0.145 -0.039 0.000 0.002
H14 -0.439 1.494 -0.560 0.169 0.092 0.161
H15 1.117 -0.927 0.522 0.081 -0.513 0.093
H16 3.720 -0.238 0.504 0.156 0.017 0.132
H17 4.090 1.482 1.070 -0.878 -1.191 -0.099